Conformers, computed (isolated molecules, atoms numbered as in the SMILES, hydrogens last, ±0.4 kJ/mol)

**C=C/C=C(/C(=O)C=C)[C@H]1CO1**

conformer	shape	ΔE (kJ/mol)
1	C1-C2-C3-C4 -179°; C3-C4-C5-O6 -170°; C4-C5-C7-C8 -174°; C3-C4-C9-C10 -101°	0.0
2	C1-C2-C3-C4 -177°; C3-C4-C5-O6 -153°; C4-C5-C7-C8 34°; C3-C4-C9-C10 -106°	3.3
3	C1-C2-C3-C4 -179°; C3-C4-C5-O6 -11°; C4-C5-C7-C8 -174°; C3-C4-C9-C10 60°	3.5
4	C1-C2-C3-C4 -178°; C3-C4-C5-O6 25°; C4-C5-C7-C8 28°; C3-C4-C9-C10 -123°	12.2
5	C1-C2-C3-C4 178°; C3-C4-C5-O6 -35°; C4-C5-C7-C8 -24°; C3-C4-C9-C10 78°	12.4

**C=C/C=C(\C(=O)C=C)[C@H]1CO1**

conformer	shape	ΔE (kJ/mol)
1	C1-C2-C3-C4 180°; C3-C4-C5-O6 -109°; C4-C5-C7-C8 3°; C3-C4-C9-C10 146°	0.0
2	C1-C2-C3-C4 -178°; C3-C4-C5-O6 -142°; C4-C5-C7-C8 -171°; C3-C4-C9-C10 -71°	3.3
3	C1-C2-C3-C4 179°; C3-C4-C5-O6 130°; C4-C5-C7-C8 -15°; C3-C4-C9-C10 -62°	3.4
4	C1-C2-C3-C4 -180°; C3-C4-C5-O6 -24°; C4-C5-C7-C8 174°; C3-C4-C9-C10 -70°	3.6
5	C1-C2-C3-C4 -180°; C3-C4-C5-O6 20°; C4-C5-C7-C8 -169°; C3-C4-C9-C10 34°	7.0

**C=C/C=C(/C(=O)C=C)N(C)C**

conformer	shape	ΔE (kJ/mol)
1	C1-C2-C3-C4 -174°; C3-C4-C5-O6 -151°; C4-C5-C7-C8 -173°; C3-C4-N9-C10 -147°	0.0
2	C1-C2-C3-C4 -172°; C3-C4-C5-O6 -140°; C4-C5-C7-C8 26°; C3-C4-N9-C10 76°	0.5
3	C1-C2-C3-C4 179°; C3-C4-C5-O6 -31°; C4-C5-C7-C8 176°; C3-C4-N9-C10 -15°	3.1
4	C1-C2-C3-C4 179°; C3-C4-C5-O6 -42°; C4-C5-C7-C8 -19°; C3-C4-N9-C10 -10°	8.9

**C=C/C=C(\C(=O)C=C)N(C)C**

conformer	shape	ΔE (kJ/mol)
1	C1-C2-C3-C4 -180°; C3-C4-C5-O6 -44°; C4-C5-C7-C8 178°; C3-C4-N9-C10 131°	0.0
2	C1-C2-C3-C4 -178°; C3-C4-C5-O6 -61°; C4-C5-C7-C8 -10°; C3-C4-N9-C10 3°	1.8

**C=C/C=C(\C(=O)C=O)C(F)F**

conformer	shape	ΔE (kJ/mol)
1	C1-C2-C3-C4 179°; C3-C4-C5-O6 27°; C4-C5-C7-O8 20°; C3-C4-C9-F10 -134°	0.0
2	C1-C2-C3-C4 178°; C3-C4-C5-O6 -142°; C4-C5-C7-O8 11°; C3-C4-C9-F10 -119°	8.8
3	C1-C2-C3-C4 -180°; C3-C4-C5-O6 -28°; C4-C5-C7-O8 -31°; C3-C4-C9-F10 147°	13.4
4	C1-C2-C3-C4 45°; C3-C4-C5-O6 -138°; C4-C5-C7-O8 20°; C3-C4-C9-F10 -117°	16.2

**C=C/C=C(/C(=O)C=O)S(C)(=O)=O**

conformer	shape	ΔE (kJ/mol)
1	C1-C2-C3-C4 177°; C3-C4-C5-O6 -25°; C4-C5-C7-O8 -44°; C3-C4-S9-C10 -87°	0.0
2	C1-C2-C3-C4 -179°; C3-C4-C5-O6 -151°; C4-C5-C7-O8 5°; C3-C4-S9-C10 109°	6.6
3	C1-C2-C3-C4 176°; C3-C4-C5-O6 42°; C4-C5-C7-O8 38°; C3-C4-S9-C10 -69°	15.4